Geometry, calculated (isolated molecules, Å, at the energy minimum)

28
C10H12N2O3S
C -1.6482 0.5650 -3.0368
H -3.8594 -1.0966 -1.0695
C -1.7359 -0.9444 -0.6959
H 3.0078 -1.6418 3.3380
H -0.4662 1.5155 0.3053
C -0.4866 0.3172 -2.3186
H 0.6945 -1.6206 0.1717
H -1.6435 1.1449 -3.9459
O -3.9878 0.9621 -4.3354
N 0.3459 1.4610 0.9119
H 4.2032 -1.3046 4.6018
C -2.8403 0.0435 -2.5608
H 0.4546 0.7148 -2.6734
H 1.6061 -0.7205 -1.0190
N -4.0750 0.2955 -3.3154
C 1.0107 0.4116 0.6628
S 4.0097 0.5387 3.1400
O -5.1124 -0.1767 -2.8754
H 2.6825 2.0371 1.9000
C -2.9088 -0.7096 -1.3999
O 2.1383 0.1153 1.3380
H 1.6909 1.1507 3.0677
H -1.7683 -1.5293 0.2132
C 3.3749 -0.8910 4.0323
C -0.5160 -0.4388 -1.1462
H 2.5852 -0.5924 4.7183
C 2.5050 1.0626 2.3505
C 0.7393 -0.6692 -0.3593

Structure: CSCOC(=N)Cc1ccc([N+](=O)[O-])cc1

16
C4H9NOS
C 0.6160 -0.1088 1.3117
S 0.0465 -0.7374 -2.4874
N 1.7599 0.4392 1.3645
H -0.5412 -1.5321 2.3884
H 0.1536 -0.2429 3.3944
H -1.2361 0.0810 2.3395
H -1.9763 0.2579 -1.6420
H -1.0109 1.4245 -2.5862
H -1.9323 0.1550 -3.4107
C 0.8585 -0.1377 -1.0223
O 0.0663 -0.4502 0.1277
H 2.0120 0.6174 2.3299
H 1.8276 -0.6274 -0.9527
H 1.0137 0.9390 -1.0689
C -0.3033 -0.4715 2.4361
C -1.3540 0.3940 -2.5220

Structure: CSCOC(C)=N

27
C7H16ClNOSi
H -0.9729 -2.5934 1.2428
H 1.4885 2.3127 -2.6302
H -2.3495 0.3844 -2.2473
C 0.6232 1.7012 -2.8898
C 1.0062 -0.6929 1.5680
H 1.5709 0.6015 2.8019
H -1.0249 1.6112 0.7657
O 0.8528 -1.1638 0.3227
H -1.9182 -0.7424 -0.9635
C -0.5775 2.0980 -0.1007
Si -0.0746 0.8450 -1.3815
H 0.4905 -1.2384 3.5601
H 1.5708 -1.0018 -1.5561
H 0.9330 0.9861 -3.6532
H -0.1241 2.3593 -3.3359
H 0.2817 2.6704 0.2472
C -1.5366 -0.2203 -1.8423
Cl -2.0893 -0.8045 2.2640
H -1.3113 2.7890 -0.5208
H 2.1860 0.2359 -0.4500
H -1.2771 -2.8848 2.9699
C 0.4709 -1.6847 2.5678
C -0.9278 -2.1641 2.2377
H -1.2683 -0.9666 -2.5917
C 1.2943 -0.3084 -0.7605
N 1.5532 0.4279 1.8035
H 1.1299 -2.5566 2.5723

Structure: C[Si](C)(C)COC(=N)CCCl